Computed isomers of C14H19N (gas phase, 298.15 K, ±0.03 eV)

{"isomer": "c1cc2c(c(CC[C@@H]3CCNC3)c1)CC2", "enthalpy_above_the_lowest_of_these_ev": 1.090}
{"isomer": "CN(c1ccc2c(c1)CCC2)C1CCC1", "enthalpy_above_the_lowest_of_these_ev": 0.808}
{"isomer": "CC(C)[C@@H]1CCc2cnc3c(c2C1)CC3", "enthalpy_above_the_lowest_of_these_ev": 0.475}
{"isomer": "N[C@@H]1CCCC[C@H]1/C=C\\c1ccccc1", "enthalpy_above_the_lowest_of_these_ev": 0.000}